Computed positions (Å) and forces (meV/Å, ±9), distorted molecules. Atoms in the order of the SMILES, hydrogens last

**C=C(/C=C/C(C)(C)C)OC(C)=O**

Energy above the relaxed shape: 706 meV

atom x y z Fx Fy Fz
C1 1.309 2.117 2.442 2222 367 -437
C2 0.560 1.320 1.741 -1415 -1751 -1923
C3 1.002 0.520 0.575 -1986 -1100 -338
C4 0.226 -0.374 -0.134 962 1838 2458
C5 0.640 -1.212 -1.283 872 496 778
C6 2.076 -0.948 -1.673 402 283 -1188
C7 0.460 -2.658 -0.922 -2787 -705 -67
C8 -0.249 -0.838 -2.383 -311 782 -3662
O9 -0.789 1.128 2.115 858 -681 177
C10 -1.705 1.769 1.406 -673 3680 -1042
C11 -3.111 1.450 1.896 1028 198 -1791
O12 -1.454 2.674 0.590 -423 -2484 1497
H13 0.925 2.655 3.247 -411 782 1124
H14 2.361 2.222 2.137 -655 27 384
H15 2.007 0.669 0.298 1060 194 -261
H16 -0.790 -0.496 0.225 -135 -132 -166
H17 2.277 0.097 -1.984 -274 -460 394
H18 2.763 -1.238 -0.907 432 -6 686
H19 2.345 -1.556 -2.542 -172 -33 10
H20 1.054 -2.950 -0.099 827 -319 826
H21 -0.641 -2.847 -0.598 1708 290 -568
H22 0.645 -3.304 -1.778 116 -58 -30
H23 -1.283 -0.982 -2.227 -1206 -237 812
H24 -0.080 -1.462 -3.310 255 608 786
H25 -0.164 0.239 -2.690 224 -908 314
H26 -3.141 1.353 2.938 31 -144 1419
H27 -3.796 2.200 1.538 -71 205 -66
H28 -3.352 0.513 1.440 -476 -732 -125

**C#CBCc1ccc(C#N)cc1**

Energy above the relaxed shape: 858 meV

atom x y z Fx Fy Fz
C1 -0.944 -1.446 2.717 -13217 -11046 590
C2 -0.094 -0.736 2.679 10674 8923 -482
B3 1.060 0.236 2.595 73 66 -12
C4 1.485 0.908 1.240 2 -11 37
C5 0.678 0.544 0.032 -11 18 11
C6 1.019 -0.562 -0.747 -40 10 -15
C7 0.238 -0.943 -1.828 8 9 -4
C8 -0.907 -0.211 -2.147 15 -29 -14
C9 -1.721 -0.601 -3.261 -16 -6 -29
N10 -2.379 -0.917 -4.160 19 8 27
C11 -1.257 0.901 -1.381 -30 25 13
C12 -0.468 1.269 -0.303 37 -31 2
H13 -1.841 -2.195 2.756 2448 2044 -108
H14 1.671 0.504 3.581 16 17 -14
H15 1.476 1.992 1.406 1 -1 -6
H16 2.543 0.666 1.090 13 4 -4
H17 1.904 -1.135 -0.504 13 -5 9
H18 0.508 -1.801 -2.427 -2 1 3
H19 -2.143 1.466 -1.632 4 -2 -6
H20 -0.745 2.130 0.290 -5 7 3